Computed isomers (isolated molecules, 298.15 K):

C10H10N4 (±1 kJ/mol):

| isomer | enthalpy above the lowest of these (kJ/mol) |
| --- | --- |
| C(=C/C1CC1)/c1nc2ccnnc2[nH]1 | 0.0 |
| C(=C\C1CC1)/c1nc2ccnnc2[nH]1 | 3.8 |

C10H20F2N2O (±3 kJ/mol):

| isomer | enthalpy above the lowest of these (kJ/mol) |
| --- | --- |
| CO[C@@H]1NC[C@@H](C(C)(C)C)[C@H](C(F)F)N1 | 0.0 |
| NC[C@@H]1CC[C@@H](C(F)F)CN(CCO)C1 | 9.0 |